Reaction energies (computed, gas phase, 298.15 K, machine-learned potential, ±0.7 kcal/mol)

reaction	type	heat of reaction (kcal/mol)	ΔG (kcal/mol)
CN(C)CN(C)C(=O)CCO + methane, C = 1-propanol, CCCO + CN(C)CN(C)C=O	exchange of groups with methane	9.3	6.1
CN(C)CN(C)C(=O)CCO + chlorine, ClCl = CN(C)CN(CCl)C(=O)CCO + hydrogen chloride, Cl	chlorination of a saturated carbon	-29.9	-28.8
CN(C)CN(C)C(=O)CCO + water, O = CNCN(C)C + O=C(O)CCO	hydrolysis of the C(=O)-N bond	6.9	5.4
CN(C)CN(C)C(=O)CCO = C=CC(=O)N(C)CN(C)C + water, O	loss of water	12.3	0.7
CN(C)CN(C)C(=O)CCc1ccccc1 + nitric acid, O[N+](=O)[O-] = CN(C)CN(C)C(=O)CCc1cccc([N+](=O)[O-])c1 + water, O	nitration of the aromatic ring with nitric acid	-31.5	-29.8
CN(C)CN(C)C(=O)CCc1ccccc1 + chlorine, ClCl = CN(C)C(Cl)N(C)C(=O)CCc1ccccc1 + hydrogen chloride, Cl	chlorination of a saturated carbon	-31.0	-29.9
CN(C)CN(C)C(=O)CCc1ccccc1 + methane, C = CC(=O)N(C)CN(C)C + ethylbenzene, CCc1ccccc1	exchange of groups with methane	4.4	0.5
CN(C)CN(C)C(=O)CCc1ccccc1 + chlorine, ClCl = CN(C)CN(C)C(=O)CCc1ccccc1Cl + hydrogen chloride, Cl	chlorination of the aromatic ring	-30.5	-29.4
CN(C)CN(C)C(=O)CCl + methane, C = CC(=O)N(C)CN(C)C + chloromethane, CCl	exchange of groups with methane	0.9	-0.8
CN(C)CN(C)C(=O)CCl + methane, C = chloroethane, CCCl + CN(C)CN(C)C=O	exchange of groups with methane	2.1	-0.5
CN(C)CN(C)C(=O)CCl + chlorine, ClCl = CN(C)C(Cl)N(C)C(=O)CCl + hydrogen chloride, Cl	chlorination of a saturated carbon	-30.5	-29.4
CN(C)CN(C)C(=O)CCl + chlorine, ClCl = CN(C)CN(C)C(=O)C(Cl)Cl + hydrogen chloride, Cl	chlorination of a saturated carbon	-24.4	-23.5
CN(C)CN(C)C(=O)CF + methane, C = CCF + CN(C)CN(C)C=O	exchange of groups with methane	0.7	-1.8
CN(C)CN(C)C(=O)CF + water, O = CNCN(C)C + O=C(O)CF	hydrolysis of the C(=O)-N bond	6.9	5.3
CN(C)CN(C)C(=O)CF + chlorine, ClCl = CN(CCl)CN(C)C(=O)CF + hydrogen chloride, Cl	chlorination of a saturated carbon	-32.7	-31.8
CN(C)CN(C)C(=O)CF + chlorine, ClCl = CN(C)CN(CCl)C(=O)CF + hydrogen chloride, Cl	chlorination of a saturated carbon	-30.3	-29.3
CN(C)CN(C)C(=O)CO + methane, C = CC(=O)N(C)CN(C)C + methanol, CO	exchange of groups with methane	7.7	5.1
CN(C)CN(C)C(=O)CO + chlorine, ClCl = CN(C)C(Cl)N(C)C(=O)CO + hydrogen chloride, Cl	chlorination of a saturated carbon	-30.8	-29.9
CN(C)CN(C)C(=O)CO + chlorine, ClCl = CN(CCl)CN(C)C(=O)CO + hydrogen chloride, Cl	chlorination of a saturated carbon	-33.5	-33.1
CN(C)CN(C)C(=O)CO + methane, C = ethanol, CCO + CN(C)CN(C)C=O	exchange of groups with methane	7.9	5.0
CN(C)CN(C)C(=O)CS(C)(=O)=O + methane, C = CCS(C)(=O)=O + CN(C)CN(C)C=O	exchange of groups with methane	6.6	3.2
CN(C)CN(C)C(=O)CS(C)(=O)=O + water, O = CNCN(C)C + CS(=O)(=O)CC(=O)O	hydrolysis of the C(=O)-N bond	11.0	8.9
CN(C)CN(C)C(=O)CS(C)(=O)=O + chlorine, ClCl = CN(C)CN(CCl)C(=O)CS(C)(=O)=O + hydrogen chloride, Cl	chlorination of a saturated carbon	-28.3	-27.1
CN(C)CN(C)C(=O)CS(C)(=O)=O + methane, C = CC(=O)N(C)CN(C)C + dimethyl sulfone, CS(C)(=O)=O	exchange of groups with methane	4.1	1.4